# Bond dissociation enthalpies of CS(=O)(=O)C1CCC(S(C)(=O)=O)CC1 (computed, gas phase, 298.15 K, ±0.6 kcal/mol)

bond: radicals formed | bond dissociation enthalpy (kcal/mol)
- C-S: [CH3] (methyl radical) + CS(=O)(=O)C1CCC([S](=O)=O)CC1 | 71.7
- C-S: C[S](=O)=O + CS(=O)(=O)C1CC[CH]CC1 | 71.9
- C-H: [CH2]S(=O)(=O)C1CCC(S(C)(=O)=O)CC1 + [H] (hydrogen atom) | 104.3
- C-H: CS(=O)(=O)[C]1CCC(S(C)(=O)=O)CC1 + [H] (hydrogen atom) | 98.0
- C-H: CS(=O)(=O)C1[CH]CC(S(C)(=O)=O)CC1 + [H] (hydrogen atom) | 100.4